Tautomers, computed (isolated molecules, 298.15 K, from a machine-learned potential, ±1.5 kJ/mol)

tautomer A	tautomer B	ΔH (A to B) (kJ/mol)	ΔG (A to B) (kJ/mol)
N=C(O)c1cnnnc1	NC(=O)c1cnnnc1	-51.5	-52.9
N=C(O)c1cnon1	NC(=O)c1cnon1	-55.1	-57.5
N=C(O)c1cnsc1	NC(=O)c1cnsc1	-46.0	-48.1
N=C(O)c1nccnn1	NC(=O)c1nccnn1	-49.1	-52.0
N=C(O)c1nnco1	NC(=O)c1nnco1	-55.4	-56.9
N=C(O)c1nncs1	NC(=O)c1nncs1	-58.4	-59.7
N=C(O)c1nnno1	NC(=O)c1nnno1	-53.2	-54.6
N=C(O)c1nnon1	NC(=O)c1nnon1	-47.7	-49.3
N=C(O)n1ccnc1	NC(=O)n1ccnc1	-59.4	-60.1
N=C(O)n1ccnn1	NC(=O)n1ccnn1	-66.0	-68.4
N=c1[nH]ncn1C(N)=O	NC(=O)n1cnnc1N	5.0	5.3
N=C(O)n1cn[nH]c1=N	NC(=O)n1cnnc1N	-53.1	-54.8
N=C(O)n1cnnc1N	NC(=O)n1cnnc1N	-66.0	-66.3
N=C(O)n1nccn1	NC(=O)n1nccn1	-63.2	-66.7